Relaxed molecules: calculated positions (Å); atoms in no particular order

atom x y z
C1 -0.502 -1.239 -0.859
C2 0.571 1.806 0.855
H3 -0.222 1.429 -1.027
F4 0.659 3.133 0.656
H5 0.317 -0.863 1.035
H6 -0.842 -0.864 -1.814
O7 -0.643 -2.587 -0.776
H8 -0.341 -2.882 0.087
H9 0.921 1.508 1.832
C10 0.097 0.997 -0.086
C11 -0.013 -0.437 0.094

Bonds of each atom but hydrogen, with their lengths:
C1: H6 1.081, O7 1.358, C11 1.338
C2: F4 1.345, H9 1.080, C10 1.328
F4: C2 1.345
O7: C1 1.358, H8 0.961
C10: C2 1.328, H3 1.083, C11 1.449
C11: C1 1.338, H5 1.084, C10 1.449

Double bonds: C1=C11, C2=C10

C1=C11 E: O7 and C10 on opposite sides
C10=C2 E: C11 and F4 on opposite sides

SMILES: O/C=C/C=C/F

Atoms in the order of the SMILES: O7, C1, C11, C10, C2, F4

---

atom x y z
O1 4.870 0.214 -0.430
O2 3.762 -0.049 1.494
C3 0.047 -0.108 -0.605
C4 1.267 -0.295 0.006
C5 -0.893 -0.089 0.450
H6 -2.630 -0.724 -1.614
C7 2.622 -0.462 -0.600
H8 -2.783 -1.916 -0.323
H9 -0.135 -0.010 -1.661
C10 3.771 -0.071 0.289
C11 -2.722 1.538 -0.013
H12 2.687 0.098 -1.529
H13 -3.803 1.675 -0.048
H14 -2.762 -0.094 1.375
C15 -3.007 -0.887 -0.603
C16 -2.376 0.101 0.373
H17 -2.318 1.777 -0.998
H18 -4.090 -0.764 -0.629
N19 1.015 -0.382 1.330
H20 5.573 0.403 0.204
H21 2.798 -1.510 -0.860
H22 -2.306 2.244 0.704
H23 1.705 -0.439 2.058
N24 -0.291 -0.248 1.625

Bonds of each atom but hydrogen, with their lengths:
O1: C10 1.344, H20 0.965
O2: C10 1.205
C3: C4 1.377, C5 1.413, H9 1.076
C4: C3 1.377, C7 1.494, N19 1.351
C5: C3 1.413, C16 1.497, N24 1.330
C7: C4 1.494, C10 1.504, H12 1.087, H21 1.094
C10: O1 1.344, O2 1.205, C7 1.504
C11: H13 1.090, C16 1.528, H17 1.091, H22 1.089
C15: H6 1.091, H8 1.090, C16 1.525, H18 1.090
C16: C5 1.497, C11 1.528, H14 1.091, C15 1.525
N19: C4 1.351, H23 1.005, N24 1.346
N24: C5 1.330, N19 1.346

Double bond: O2=C10
Aromatic bonds: C3:C4, C3:C5, C4:N19, C5:N24, N19:N24

SMILES: CC(C)c1cc(CC(=O)O)[nH]n1

Atoms in the order of the SMILES: C11, C16, C15, C5, C3, C4, C7, C10, O2, O1, N19, N24